Electron affinities of radicals (calculated, gas phase, 298.15 K, from a machine-learned potential, ±0.02 eV)

{"radical": "O=C([CH]O)C(O)C(F)(F)F", "anion": "O=C([CH-]O)C(O)C(F)(F)F", "electron_affinity_ev": 2.287}
{"radical": "O=C(CO)[C](O)C(F)(F)F", "anion": "O=C(CO)[C-](O)C(F)(F)F", "electron_affinity_ev": 2.619}
{"radical": "[O]C(C(=O)CO)C(F)(F)F", "anion": "O=C(CO)C([O-])C(F)(F)F", "electron_affinity_ev": 3.645}